Computed conformers of CCO[C@@](C)(CC(C)(C)CCl)[C@]12CCNC[C@@H]1CC[C@@H](C)C2 (isolated molecules, atoms numbered as in the SMILES, hydrogens last, from a machine-learned potential, ±0.4 kJ/mol):

| conformer | shape | energy above the lowest (kJ/mol) |
| --- | --- | --- |
| 1 | C1-C2-O3-C4 180°; C2-O3-C4-C5 8°; O3-C4-C6-C7 -14°; C4-C6-C7-C8 70°; C6-C7-C10-Cl11 -177° | 0.00 |
| 2 | C1-C2-O3-C4 173°; C2-O3-C4-C5 21°; O3-C4-C6-C7 -25°; C4-C6-C7-C8 -50°; C6-C7-C10-Cl11 177° | 3.33 |
| 3 | C1-C2-O3-C4 173°; C2-O3-C4-C5 -59°; O3-C4-C6-C7 -113°; C4-C6-C7-C8 -60°; C6-C7-C10-Cl11 178° | 3.80 |
| 4 | C1-C2-O3-C4 170°; C2-O3-C4-C5 -63°; O3-C4-C6-C7 -101°; C4-C6-C7-C8 176°; C6-C7-C10-Cl11 -58° | 4.77 |
| 5 | C1-C2-O3-C4 -170°; C2-O3-C4-C5 27°; O3-C4-C6-C7 -73°; C4-C6-C7-C8 168°; C6-C7-C10-Cl11 -50° | 7.08 |